# Reaction energies, computed (gas phase, 298.15 K, machine-learned potential, ±0.02 eV)

reaction: heat of reaction (eV); Gibbs energy of reaction (eV)
CC1COOO1 + ClCl (chlorine) = CC1OOOC1Cl + Cl (hydrogen chloride): -1.361; -1.340
CC1COOO1 + ClCl (chlorine) = CC1(Cl)COOO1 + Cl (hydrogen chloride): -1.380; -1.348
COC(=O)C1COOO1 + ClCl (chlorine) = O=C(OCCl)C1COOO1 + Cl (hydrogen chloride): -1.149; -1.123
COC(=O)C1COOO1 + O (water) = CO (methanol) + O=C(O)C1COOO1: 0.233; 0.188
COC(=O)C1COOO1 + ClCl (chlorine) = COC(=O)C1(Cl)COOO1 + Cl (hydrogen chloride): -1.153; -1.137
COC(=O)C1COOO1 + C (methane) = CC1COOO1 + COC=O (methyl formate): 0.143; 0.063
COCC1COOO1 + ClCl (chlorine) = COC(Cl)C1COOO1 + Cl (hydrogen chloride): -1.407; -1.378
COCC1COOO1 + C (methane) = CC1COOO1 + COC (dimethyl ether): 0.203; 0.143
COCC1COOO1 + ClCl (chlorine) = COCC1OOOC1Cl + Cl (hydrogen chloride): -1.227; -1.216
CP(C)C1COOO1 + ClCl (chlorine) = CP(CCl)C1COOO1 + Cl (hydrogen chloride): -1.089; -1.065
CP(C)C1COOO1 + ClCl (chlorine) = CP(C)C1(Cl)COOO1 + Cl (hydrogen chloride): -1.301; -1.266
CSC1COOO1 + ClCl (chlorine) = CSC1(Cl)COOO1 + Cl (hydrogen chloride): -1.259; -1.221
CSC1COOO1 + OO (hydrogen peroxide) = CS(=O)C1COOO1 + O (water): -2.170; -2.111
CSC1COOO1 + ClCl (chlorine) = CSC1OOOC1Cl + Cl (hydrogen chloride): -1.316; -1.291
FC(F)(F)C1COOO1 + ClCl (chlorine) = FC(F)(F)C1(Cl)COOO1 + Cl (hydrogen chloride): -1.150; -1.111
FC(F)(F)C1COOO1 + ClCl (chlorine) = FC(F)(F)C1OOOC1Cl + Cl (hydrogen chloride): -1.203; -1.183
FC(F)(F)C1COOO1 + C (methane) = CC1COOO1 + FC(F)F (fluoroform): 0.107; 0.032
FC(F)C1COOO1 + ClCl (chlorine) = FC(F)(Cl)C1COOO1 + Cl (hydrogen chloride): -1.186; -1.146
FC(F)C1COOO1 + ClCl (chlorine) = FC(F)C1(Cl)COOO1 + Cl (hydrogen chloride): -1.155; -1.128
FC(F)C1COOO1 + C (methane) = CC1COOO1 + FCF: 0.208; 0.136
FCC1COOO1 + ClCl (chlorine) = FCC1(Cl)COOO1 + Cl (hydrogen chloride): -1.303; -1.269
FCC1COOO1 + ClCl (chlorine) = FCC1OOOC1Cl + Cl (hydrogen chloride): -1.261; -1.241
FCC1COOO1 + C (methane) = CC1COOO1 + CF (fluoromethane): 0.151; 0.102
N#CC1COOO1 + ClCl (chlorine) = N#CC1OOOC1Cl + Cl (hydrogen chloride): -1.134; -1.121
N#CC1COOO1 + ClCl (chlorine) = N#CC1(Cl)COOO1 + Cl (hydrogen chloride): -1.100; -1.068
N#CC1COOO1 + O (water) = NC(=O)C1COOO1: -1.097; -0.606
N#CC1COOO1 + C (methane) = C#N (hydrogen cyanide) + CC1COOO1: 0.016; 0.007
NC1COOO1 + ClCl (chlorine) = NC1OOOC1Cl + Cl (hydrogen chloride): -1.293; -1.251
NC1COOO1 + ClCl (chlorine) = NC1(Cl)COOO1 + Cl (hydrogen chloride): -1.261; -1.218
NCC1COOO1 + ClCl (chlorine) = NC(Cl)C1COOO1 + Cl (hydrogen chloride): -1.461; -1.427
NCC1COOO1 + ClCl (chlorine) = NCC1(Cl)COOO1 + Cl (hydrogen chloride): -1.347; -1.323
NCC1COOO1 + C (methane) = CC1COOO1 + CN (methylamine): 0.193; 0.107
O=C(O)CC1COOO1 + C (methane) = CCC1COOO1 + O=CO (formic acid): 0.378; 0.301
O=C(O)CC1COOO1 + CO (methanol) = COC(=O)CC1COOO1 + O (water): -0.244; -0.180
O=C(O)CC1COOO1 + ClCl (chlorine) = O=C(O)C(Cl)C1COOO1 + Cl (hydrogen chloride): -1.014; -0.991
O=C(O)CC1COOO1 + ClCl (chlorine) = O=C(O)CC1OOOC1Cl + Cl (hydrogen chloride): -1.267; -1.234